Bond dissociation enthalpy by substituent (computed, gas phase, 298.15 K, ±0.5 kcal/mol):

substituent: molecule | product | bond dissociation enthalpy (kcal/mol)
fluoro: COCCCCCF | COCCC[CH]CF + [H] | 99.7
carbamoyl: COCCCCCC(N)=O | COCCC[CH]CC(N)=O + [H] | 97.1
ethyl: CCCCCCCOC | CCC[CH]CCCOC + [H] | 98.6
acetyl: COCCCCCC(C)=O | COCCC[CH]CC(C)=O + [H] | 98.1
methylthio: COCCCCCSC | COCCC[CH]CSC + [H] | 97.5
trifluoromethyl: COCCCCCC(F)(F)F | COCCC[CH]CC(F)(F)F + [H] | 99.9
benzyl: COCCCCCCc1ccccc1 | COCCC[CH]CCc1ccccc1 + [H] | 98.5
chloro: COCCCCCCl | COCCC[CH]CCl + [H] | 98.2

aminomethyl: aminomethylcyclohexane, NCC1CCCCC1 | NCC1C[CH]CCC1 + [H] | 99.0
methylthio: methylthiocyclohexane, CSC1CCCCC1 | CSC1C[CH]CCC1 + [H] | 99.0
phenyl: phenylcyclohexane, c1ccc(C2CCCCC2)cc1 | [CH]1CCCC(c2ccccc2)C1 + [H] | 98.9
methyl: methylcyclohexane, CC1CCCCC1 | CC1C[CH]CCC1 + [H] | 98.9
cyclopropyl: cyclopropylcyclohexane, C1CCC(C2CC2)CC1 | [CH]1CCCC(C2CC2)C1 + [H] | 98.9
carboxy: carboxycyclohexane, O=C(O)C1CCCCC1 | O=C(O)C1C[CH]CCC1 + [H] | 99.1
carbamoyl: carbamoylcyclohexane, NC(=O)C1CCCCC1 | NC(=O)C1C[CH]CCC1 + [H] | 98.9
formyl: formylcyclohexane, O=CC1CCCCC1 | O=CC1C[CH]CCC1 + [H] | 99.0